Bond lengths and angles, calculated (gas phase, atoms numbered as in the SMILES, hydrogens last)

**COC(=O)[C@H]1COC[C@H]([C@H](O)[C@]2(F)CCC[C@@H]2C(N)=O)[C@H]1Br**

bond: length (Å)
- C1-O2: 1.432
- O2-C3: 1.340
- C3=O4: 1.204
- C3-C5: 1.508
- C5-C6: 1.522
- C6-O7: 1.417
- O7-C8: 1.416
- C8-C9: 1.529
- C9-C10: 1.554
- C10-O11: 1.414
- C10-C12: 1.539
- C12-F13: 1.402
- C12-C14: 1.524
- C14-C15: 1.529
- C15-C16: 1.546
- C16-C17: 1.540
- C17-C18: 1.513
- C18-N19: 1.348
- C18=O20: 1.226
- C9-C21: 1.526
- C21-Br22: 1.972
- C21-C5: 1.523
- C17-C12: 1.548

angle: value (degrees)
- C1-O2-C3: 114.5
- O2-C3-O4: 123.8
- O2-C3-C5: 111.4
- O4-C3-C5: 124.7
- C3-C5-C6: 111.1
- C3-C5-C21: 112.9
- C6-C5-C21: 111.5
- C5-C6-O7: 110.3
- C6-O7-C8: 111.4
- O7-C8-C9: 111.2
- C8-C9-C10: 109.4
- C8-C9-C21: 109.6
- C10-C9-C21: 111.5
- C9-C10-O11: 115.1

**COC(=O)[C@H]1COC[C@H]([C@H](O)[C@@]2(F)CCC[C@@H]2C(N)=O)[C@@H]1Br**

bond: length (Å)
- C1-O2: 1.433
- O2-C3: 1.341
- C3=O4: 1.205
- C3-C5: 1.517
- C5-C6: 1.528
- C6-O7: 1.412
- O7-C8: 1.420
- C8-C9: 1.525
- C9-C10: 1.524
- C10-O11: 1.413
- C10-C12: 1.533
- C12-F13: 1.413
- C12-C14: 1.520
- C14-C15: 1.547
- C15-C16: 1.543
- C16-C17: 1.526
- C17-C18: 1.511
- C18-N19: 1.349
- C18=O20: 1.225
- C9-C21: 1.527
- C21-Br22: 1.967
- C21-C5: 1.526
- C17-C12: 1.534

angle: value (degrees)
- C1-O2-C3: 114.4
- O2-C3-O4: 123.4
- O2-C3-C5: 110.8
- O4-C3-C5: 125.8
- C3-C5-C6: 110.9
- C3-C5-C21: 110.1
- C6-C5-C21: 110.6
- C5-C6-O7: 110.7
- C6-O7-C8: 111.3
- O7-C8-C9: 110.8
- C8-C9-C10: 113.7
- C8-C9-C21: 110.5
- C10-C9-C21: 111.9
- C9-C10-O11: 107.7

**C#CCCC(=O)O/N=C\CC=C**

bond: length (Å)
- C1#C2: 1.205
- C2-C3: 1.461
- C3-C4: 1.525
- C4-C5: 1.503
- C5=O6: 1.197
- C5-O7: 1.370
- O7-N8: 1.417
- N8=C9: 1.276
- C9-C10: 1.500
- C10-C11: 1.504
- C11=C12: 1.331

angle: value (degrees)
- C1-C2-C3: 178.5
- C2-C3-C4: 111.0
- C3-C4-C5: 110.5
- C4-C5-O6: 125.1
- C4-C5-O7: 118.0
- O6-C5-O7: 116.9
- C5-O7-N8: 113.6
- O7-N8-C9: 109.7
- N8-C9-C10: 127.2
- C9-C10-C11: 110.6
- C10-C11-C12: 123.7

**CC(C)(C)CC=C=COc1ccccc1**

bond: length (Å)
- C1-C2: 1.527
- C2-C3: 1.527
- C2-C4: 1.526
- C2-C5: 1.541
- C5-C6: 1.503
- C6=C7: 1.310
- C7=C8: 1.309
- C8-O9: 1.380
- O9-C10: 1.381
- C10:C11: 1.390
- C11:C12: 1.389
- C12:C13: 1.392
- C13:C14: 1.390
- C14:C15: 1.391
- C15:C10: 1.386

angle: value (degrees)
- C1-C2-C3: 109.2
- C1-C2-C4: 109.7
- C1-C2-C5: 110.6
- C3-C2-C4: 109.4
- C3-C2-C5: 107.7
- C4-C2-C5: 110.2
- C2-C5-C6: 114.4
- C5-C6-C7: 124.3
- C6-C7-C8: 178.6
- C7-C8-O9: 126.2
- C8-O9-C10: 116.4
- O9-C10-C11: 120.7
- O9-C10-C15: 118.2
- C11-C10-C15: 121.1

**C[N@]1[C@H](F)[C@]1(OC(F)(F)F)S[C@@H](CCO)SCC(=O)c1cnco1**

bond: length (Å)
- C1-N2: 1.458
- N2-C3: 1.434
- C3-F4: 1.351
- C3-C5: 1.484
- C5-O6: 1.418
- O6-C7: 1.351
- C7-F8: 1.331
- C7-F9: 1.330
- C7-F10: 1.327
- C5-S11: 1.777
- S11-C12: 1.816
- C12-C13: 1.527
- C13-C14: 1.518
- C14-O15: 1.425
- C12-S16: 1.818
- S16-C17: 1.811
- C17-C18: 1.519
- C18=O19: 1.212
- C18-C20: 1.461
- C20:C21: 1.362
- C21:N22: 1.383
- N22:C23: 1.294
- C23:O24: 1.341
- C5-N2: 1.434
- O24:C20: 1.367

angle: value (degrees)
- C1-N2-C3: 121.4
- C1-N2-C5: 121.1
- C3-N2-C5: 62.3
- N2-C3-F4: 117.5
- N2-C3-C5: 58.8
- F4-C3-C5: 117.5
- C3-C5-O6: 116.9
- C3-C5-S11: 121.5
- C3-C5-N2: 58.8
- O6-C5-S11: 113.1
- O6-C5-N2: 115.3
- S11-C5-N2: 121.1
- C5-O6-C7: 117.4
- O6-C7-F8: 113.1

**C[N@]1[C@H](F)[C@@]1(OC(F)(F)F)S[C@H](CCO)SCC(=O)c1cnco1**

bond: length (Å)
- C1-N2: 1.460
- N2-C3: 1.426
- C3-F4: 1.356
- C3-C5: 1.493
- C5-O6: 1.409
- O6-C7: 1.357
- C7-F8: 1.323
- C7-F9: 1.326
- C7-F10: 1.331
- C5-S11: 1.772
- S11-C12: 1.825
- C12-C13: 1.524
- C13-C14: 1.529
- C14-O15: 1.415
- C12-S16: 1.806
- S16-C17: 1.787
- C17-C18: 1.520
- C18=O19: 1.213
- C18-C20: 1.464
- C20:C21: 1.361
- C21:N22: 1.382
- N22:C23: 1.294
- C23:O24: 1.342
- C5-N2: 1.449
- O24:C20: 1.366

angle: value (degrees)
- C1-N2-C3: 119.9
- C1-N2-C5: 120.5
- C3-N2-C5: 62.6
- N2-C3-F4: 118.2
- N2-C3-C5: 59.5
- F4-C3-C5: 116.0
- C3-C5-O6: 114.8
- C3-C5-S11: 119.6
- C3-C5-N2: 58.0
- O6-C5-S11: 118.0
- O6-C5-N2: 113.7
- S11-C5-N2: 118.9
- C5-O6-C7: 118.2
- O6-C7-F8: 107.8